Bond dissociation enthalpies (calculated, gas phase, 298.15 K, some bonds left out, from a machine-learned potential, ±2 kJ/mol):

COC(=O)c1cc(CO)cc(C(C)C)c1:

bond  radicals formed                       bond dissociation enthalpy (kJ/mol)
C-O   [CH3] + CC(C)c1cc(CO)cc(C([O])=O)c1   366
C-O   C[O] + CC(C)c1cc([C]=O)cc(CO)c1       421
C-C   CO[C]=O + CC(C)c1c[c]cc(CO)c1         451
C-C   COC(=O)c1c[c]cc(C(C)C)c1 + [CH2]O     415
C-O   [CH2]c1cc(C(=O)OC)cc(C(C)C)c1 + [OH]  341
C-C   COC(=O)c1c[c]cc(CO)c1 + C[CH]C        423
C-C   C[CH]c1cc(CO)cc(C(=O)OC)c1 + [CH3]    322
C-H   [CH2]OC(=O)c1cc(CO)cc(C(C)C)c1 + [H]  415
C-H   COC(=O)c1[c]c(CO)cc(C(C)C)c1 + [H]    478
C-H   COC(=O)c1cc([CH]O)cc(C(C)C)c1 + [H]   348
O-H   COC(=O)c1cc(C[O])cc(C(C)C)c1 + [H]    439
C-H   COC(=O)c1cc(CO)[c]c(C(C)C)c1 + [H]    472
C-H   COC(=O)c1cc(CO)cc([C](C)C)c1 + [H]    364
C-H   [CH2]C(C)c1cc(CO)cc(C(=O)OC)c1 + [H]  426
C-H   COC(=O)c1[c]c(C(C)C)cc(CO)c1 + [H]    473

C#CCC(=O)C=C(O)c1cccs1:

bond  radicals formed                  bond dissociation enthalpy (kJ/mol)
C-C   [C]#C + [CH2]C(=O)C=C(O)c1cccs1  493
C-C   C#C[CH2] + O=[C]C=C(O)c1cccs1    321
C-C   C#CC[C]=O + [CH]=C(O)c1cccs1     471
C-O   C#CCC(=O)C=[C]c1cccs1 + [OH]     483
C-H   [C]#CCC(=O)C=C(O)c1cccs1 + [H]   559
C-H   C#C[CH]C(=O)C=C(O)c1cccs1 + [H]  351
C-H   C#CCC(=O)[C]=C(O)c1cccs1 + [H]   489
O-H   C#CCC(=O)C=C([O])c1cccs1 + [H]   400
C-H   C#CCC(=O)C=C(O)c1[c]ccs1 + [H]   485
C-H   C#CCC(=O)C=C(O)c1c[c]cs1 + [H]   485
C-H   C#CCC(=O)C=C(O)c1cc[c]s1 + [H]   492

COC(CC(=O)O)(OC)c1ccco1:

bond  radicals formed                    bond dissociation enthalpy (kJ/mol)
C-O   [CH3] + COC([O])(CC(=O)O)c1ccco1   355
C-O   C[O] + CO[C](CC(=O)O)c1ccco1       315
C-C   CO[C](OC)c1ccco1 + [CH2]C(=O)O     305
C-C   [CH2]C(OC)(OC)c1ccco1 + O=[C]O     380
C-O   COC(C[C]=O)(OC)c1ccco1 + [OH]      448
C-C   CO[C](CC(=O)O)OC + [c]1ccco1       443
C-H   [CH2]OC(CC(=O)O)(OC)c1ccco1 + [H]  405
C-H   COC([CH]C(=O)O)(OC)c1ccco1 + [H]   401
O-H   COC(CC([O])=O)(OC)c1ccco1 + [H]    455
C-H   COC(CC(=O)O)(OC)c1[c]cco1 + [H]    495
C-H   COC(CC(=O)O)(OC)c1c[c]co1 + [H]    500
C-H   COC(CC(=O)O)(OC)c1cc[c]o1 + [H]    494

CCc1csc(OC)n1:

bond  radicals formed           bond dissociation enthalpy (kJ/mol)
C-C   [CH3] + [CH2]c1csc(OC)n1  323
C-C   [CH2]C + COc1n[c]cs1      443
C-O   CCc1cs[c]n1 + C[O]        435
C-O   CCc1csc([O])n1 + [CH3]    238
C-H   [CH2]Cc1csc(OC)n1 + [H]   426
C-H   C[CH]c1csc(OC)n1 + [H]    362
C-H   CCc1[c]sc(OC)n1 + [H]     495
C-H   [CH2]Oc1nc(CC)cs1 + [H]   415

C#CCNCCl:

bond  radicals formed     bond dissociation enthalpy (kJ/mol)
C-C   [C]#C + [CH2]NCCl   491
C-N   C#C[CH2] + [NH]CCl  309
C-N   C#CC[NH] + [CH2]Cl  362
C-Cl  C#CCN[CH2] + [Cl]   343
C-H   [C]#CCNCCl + [H]    558
C-H   C#C[CH]NCCl + [H]   347
N-H   C#CC[N]CCl + [H]    422
C-H   C#CCN[CH]Cl + [H]   405

O=[N+]([O-])C1CCC(c2ccc(F)cc2)C1:

bond  radicals formed                            bond dissociation enthalpy (kJ/mol)
C-C   O=[N+]([O-])C1C[CH]CC1 + Fc1cc[c]cc1       424
C-F   O=[N+]([O-])C1CCC(c2cc[c]cc2)C1 + [F]      530
C-H   O=[N+]([O-])[C]1CCC(c2ccc(F)cc2)C1 + [H]   389
C-H   O=[N+]([O-])C1[CH]CC(c2ccc(F)cc2)C1 + [H]  408
C-H   O=[N+]([O-])C1C[CH]C(c2ccc(F)cc2)C1 + [H]  409
C-H   O=[N+]([O-])C1CC[C](c2ccc(F)cc2)C1 + [H]   357
C-H   O=[N+]([O-])C1CCC(c2[c]cc(F)cc2)C1 + [H]   471
C-H   O=[N+]([O-])C1CCC(c2c[c]c(F)cc2)C1 + [H]   481
C-H   O=[N+]([O-])C1[CH]C(c2ccc(F)cc2)CC1 + [H]  407
C-N   O=[N+][O-] + Fc1ccc(C2C[CH]CC2)cc1         255

CC(=O)Nc1cc(F)on1:

bond  radicals formed              bond dissociation enthalpy (kJ/mol)
C-C   [CH3] + O=[C]Nc1cc(F)on1     377
C-N   C[C]=O + [NH]c1cc(F)on1      365
C-N   CC([NH])=O + Fc1c[c]no1      486
C-F   CC(=O)Nc1c[c]on1 + [F]       542
C-H   [CH2]C(=O)Nc1cc(F)on1 + [H]  411
N-H   CC(=O)[N]c1cc(F)on1 + [H]    432
C-H   CC(=O)Nc1[c]c(F)on1 + [H]    517

C#Cc1ccnc(C(C)C)c1:

bond  radicals formed               bond dissociation enthalpy (kJ/mol)
C-C   [C]#C + CC(C)c1c[c]ccn1       579
C-C   C#Cc1c[c]ncc1 + C[CH]C        412
C-C   C#Cc1ccnc([CH]C)c1 + [CH3]    323
C-H   [C]#Cc1ccnc(C(C)C)c1 + [H]    555
C-H   C#Cc1[c]cnc(C(C)C)c1 + [H]    480
C-H   C#Cc1c[c]nc(C(C)C)c1 + [H]    448
C-H   C#Cc1ccnc([C](C)C)c1 + [H]    362
C-H   C#Cc1ccnc(C([CH2])C)c1 + [H]  428
C-H   C#Cc1[c]c(C(C)C)ncc1 + [H]    477